# Conformers (calculated, gas phase, atoms numbered as in the SMILES, hydrogens last, machine-learned potential, ±0.1 kcal/mol)

## CO[C@](O)(C#N)COC(C)=O

conformer	shape	relative energy (kcal/mol)
1	C1-O2-C3-O4 59°; O2-C3-O4-H15 89°; O2-C3-C7-O8 -178°; C3-C7-O8-C9 87°; C7-O8-C9-C10 175°; hydrogen bond O4-H···O11 1.98 Å	0.00
2	C1-O2-C3-O4 57°; O2-C3-O4-H15 81°; O2-C3-C7-O8 -35°; C3-C7-O8-C9 -70°; C7-O8-C9-C10 -176°; hydrogen bond O4-H···O11 1.81 Å	0.66
3	C1-O2-C3-O4 59°; O2-C3-O4-H15 73°; O2-C3-C7-O8 -72°; C3-C7-O8-C9 176°; C7-O8-C9-C10 -179°	2.44
4	C1-O2-C3-O4 58°; O2-C3-O4-H15 74°; O2-C3-C7-O8 -70°; C3-C7-O8-C9 113°; C7-O8-C9-C10 -175°	2.50
5	C1-O2-C3-O4 172°; O2-C3-O4-H15 81°; O2-C3-C7-O8 -30°; C3-C7-O8-C9 -71°; C7-O8-C9-C10 -178°; hydrogen bond O4-H···O11 1.83 Å	3.74

## CN(Cc1nnns1)[C@H](Br)C(C)(C)C

conformer	shape	relative energy (kcal/mol)
1	C1-N2-C3-C4 -86°; N2-C3-C4-N5 161°; C1-N2-C9-Br10 -80°; N2-C9-C11-C12 60°	0.00
2	C1-N2-C3-C4 77°; N2-C3-C4-N5 -153°; C1-N2-C9-Br10 67°; N2-C9-C11-C12 -162°	0.38
3	C1-N2-C3-C4 155°; N2-C3-C4-N5 147°; C1-N2-C9-Br10 64°; N2-C9-C11-C12 -47°	1.03
4	C1-N2-C3-C4 -85°; N2-C3-C4-N5 -60°; C1-N2-C9-Br10 -78°; N2-C9-C11-C12 65°	1.86

## C#CCOC(=O)c1nc(N(C)C)c[nH]1

conformer	shape	relative energy (kcal/mol)
1	C2-C3-O4-C5 180°; C3-O4-C5-O6 0°; O4-C5-C7-N8 0°; N8-C9-N10-C11 -35°	0.00
2	C2-C3-O4-C5 -178°; C3-O4-C5-O6 0°; O4-C5-C7-N8 -179°; N8-C9-N10-C11 34°	1.11
3	C2-C3-O4-C5 84°; C3-O4-C5-O6 3°; O4-C5-C7-N8 -176°; N8-C9-N10-C11 -33°	1.59

## CS(=O)(=O)CC(=O)C(N)=O

conformer	shape	relative energy (kcal/mol)
1	C1-S2-C5-C6 105°; S2-C5-C6-O7 107°; C5-C6-C8-N9 173°; C6-C8-N9-H16 -179°	0.00
2	C1-S2-C5-C6 73°; S2-C5-C6-O7 -78°; C5-C6-C8-N9 -171°; C6-C8-N9-H16 179°	0.72
3	C1-S2-C5-C6 74°; S2-C5-C6-O7 -80°; C5-C6-C8-N9 -90°; C6-C8-N9-H16 14°; hydrogen bond N9-H···O3 2.13 Å	3.88

17
CS(=O)(=O)CC(=O)C(N)=O conformer 1, 0.00 kcal/mol
C 0.57 2.01 1.01
S 0.12 1.54 -0.63
O -1.29 1.25 -0.65
O 0.67 2.49 -1.54
C 0.97 -0.02 -0.92
C -0.01 -1.17 -0.86
O -0.37 -1.78 -1.83
C -0.52 -1.54 0.54
N -1.49 -2.46 0.52
O -0.02 -1.04 1.53
H 1.64 2.20 1.03
H 0.02 2.93 1.20
H 0.29 1.22 1.69
H 1.76 -0.13 -0.18
H 1.38 0.05 -1.93
H -1.91 -2.76 1.38
H -1.82 -2.80 -0.37

17
CS(=O)(=O)CC(=O)C(N)=O conformer 2, 0.72 kcal/mol
C -0.29 -2.34 -0.77
S 0.08 -0.79 -1.53
O 1.44 -0.46 -1.25
O -0.42 -0.82 -2.87
C -0.93 0.37 -0.61
C -0.34 0.58 0.76
O -0.46 -0.22 1.66
C 0.47 1.87 0.95
N 1.12 1.91 2.12
O 0.45 2.74 0.11
H -1.33 -2.59 -0.96
H -0.08 -2.28 0.29
H 0.37 -3.06 -1.26
H -1.94 -0.02 -0.55
H -0.90 1.29 -1.19
H 1.69 2.70 2.35
H 1.05 1.13 2.75

17
CS(=O)(=O)CC(=O)C(N)=O conformer 3, 3.88 kcal/mol
C 1.21 -0.52 -2.03
S 0.13 -1.23 -0.83
O -1.19 -0.68 -1.03
O 0.32 -2.64 -0.80
C 0.73 -0.56 0.72
C 0.32 0.90 0.81
O 0.93 1.77 0.24
C -0.89 1.22 1.70
N -2.08 1.20 1.09
O -0.68 1.47 2.87
H 2.20 -0.93 -1.89
H 0.80 -0.82 -2.99
H 1.20 0.56 -1.92
H 1.81 -0.66 0.75
H 0.26 -1.17 1.49
H -2.17 0.78 0.17
H -2.90 1.33 1.65

## C=Cc1cc(S)cc(S(C)(=O)=O)c1

conformer	shape	relative energy (kcal/mol)
1	C1-C2-C3-C4 -171°; C4-C5-S6-H18 175°; C7-C8-S9-C10 -90°	0.00
2	C1-C2-C3-C4 169°; C4-C5-S6-H18 -2°; C7-C8-S9-C10 87°	0.26
3	C1-C2-C3-C4 13°; C4-C5-S6-H18 0°; C7-C8-S9-C10 -89°	0.40

## CCCSCc1ccc([N+](=O)[O-])cc1

conformer	shape	relative energy (kcal/mol)
1	C1-C2-C3-S4 179°; C2-C3-S4-C5 68°; C3-S4-C5-C6 57°; S4-C5-C6-C7 -111°; C8-C9-N10-O11 -179°	0.00
2	C1-C2-C3-S4 63°; C2-C3-S4-C5 67°; C3-S4-C5-C6 58°; S4-C5-C6-C7 -114°; C8-C9-N10-O11 -179°	0.20
3	C1-C2-C3-S4 -179°; C2-C3-S4-C5 -178°; C3-S4-C5-C6 -62°; S4-C5-C6-C7 -70°; C8-C9-N10-O11 179°	0.59
4	C1-C2-C3-S4 178°; C2-C3-S4-C5 93°; C3-S4-C5-C6 -59°; S4-C5-C6-C7 110°; C8-C9-N10-O11 1°	0.73
5	C1-C2-C3-S4 66°; C2-C3-S4-C5 177°; C3-S4-C5-C6 63°; S4-C5-C6-C7 -110°; C8-C9-N10-O11 1°	0.88